Bonds broken and formed, calculated (isolated molecules, 298.15 K, bond dissociation enthalpies in kJ/mol, machine-learned potential, ±2 kJ/mol):

NC(=O)c1cnc(N)nc1 + Br → NBr + Nc1ncc(C=O)cn1; broken N-C in NC(=O)c1cnc(N)nc1 408.0, Br-H in Br 364.7; formed N-Br in NBr 217.8, C-H in Nc1ncc(C=O)cn1 378.7; ΔH 772.7 - 596.5 = 176.2 kJ/mol

O=C(c1ccc([N+](=O)[O-])cc1)C1CO1 + F → O=[N+]([O-])c1ccc(F)cc1 + O=CC1CO1; broken C-C in O=C(c1ccc([N+](=O)[O-])cc1)C1CO1 403.9, F-H in F 570.3; formed C-F in O=[N+]([O-])c1ccc(F)cc1 529.9, C-H in O=CC1CO1 381.7; ΔH 974.2 - 911.6 = 62.6 kJ/mol